# Conformers (computed, gas phase, atoms numbered as in the SMILES, hydrogens last, ±0.4 kJ/mol)

## CO[C@]1(P(C)C)N(C(N)=O)[C@]2(N)CC[C@@H]2C[C@]1(CN)S(C)(=O)=O

conformer: shape | relative energy (kJ/mol)
1: C1-O2-C3-P4 168°; O2-C3-P4-C5 -8°; C3-N7-C8-N9 -7°; N7-C8-N9-H33 -171°; N7-C11-N12-H35 -58°; hydrogen bond N9-H···O2 1.93 Å; hydrogen bond N12-H···O10 2.19 Å | 0.00
2: C1-O2-C3-P4 -9°; O2-C3-P4-C5 -168°; C3-N7-C8-N9 -2°; N7-C8-N9-H33 37°; N7-C11-N12-H35 171°; hydrogen bond N12-H···O10 2.22 Å; hydrogen bond N19-H···O23 2.07 Å | 14.85
3: C1-O2-C3-P4 49°; O2-C3-P4-C5 -68°; C3-N7-C8-N9 155°; N7-C8-N9-H33 -174°; N7-C11-N12-H35 -166°; hydrogen bond N9-H···N12 2.10 Å | 15.50
4: C1-O2-C3-P4 3°; O2-C3-P4-C5 42°; C3-N7-C8-N9 169°; N7-C8-N9-H33 169°; N7-C11-N12-H35 -57°; hydrogen bond N19-H···O23 2.07 Å | 17.75
5: C1-O2-C3-P4 158°; O2-C3-P4-C5 -127°; C3-N7-C8-N9 177°; N7-C8-N9-H33 169°; N7-C11-N12-H35 -66° | 21.68

## CO[C@]1(P(C)C)N(C(N)=O)[C@@]2(N)CC[C@H]2C[C@]1(CN)S(C)(=O)=O

1: C1-O2-C3-P4 127°; O2-C3-P4-C5 -25°; C3-N7-C8-N9 -179°; N7-C8-N9-H33 32°; N7-C11-N12-H35 -70°; hydrogen bond N9-H···N12 1.95 Å; hydrogen bond N12-H···O23 2.02 Å; hydrogen bond N19-H···O2 2.13 Å | 0.00
2: C1-O2-C3-P4 123°; O2-C3-P4-C5 -132°; C3-N7-C8-N9 179°; N7-C8-N9-H33 169°; N7-C11-N12-H35 174°; hydrogen bond N9-H···N12 1.94 Å; hydrogen bond N12-H···O23 2.02 Å; hydrogen bond N19-H···O22 2.14 Å | 6.13

## CO[C@]1(S(=O)(=O)c2ccc(C(C)=O)o2)NCNC[C@H]1F

1: C1-O2-C3-S4 81°; O2-C3-S4-O5 -168°; C3-S4-C7-C8 -92°; C9-C10-C11-C12 -180°; O2 on C3 axial; S4 on C3 equatorial; F20 on C19 axial | 0.00
2: C1-O2-C3-S4 -77°; O2-C3-S4-O5 77°; C3-S4-C7-C8 -95°; C9-C10-C11-C12 -178°; O2 on C3 axial; S4 on C3 equatorial; F20 on C19 axial | 3.03
3: C1-O2-C3-S4 91°; O2-C3-S4-O5 71°; C3-S4-C7-C8 -105°; C9-C10-C11-C12 -6°; O2 on C3 axial; S4 on C3 equatorial; F20 on C19 axial; hydrogen bond N15-H···O6 2.27 Å | 7.86
4: C1-O2-C3-S4 68°; O2-C3-S4-O5 19°; C3-S4-C7-C8 -112°; C9-C10-C11-C12 -4°; O2 on C3 axial; S4 on C3 equatorial; F20 on C19 axial | 20.25
5: C1-O2-C3-S4 68°; O2-C3-S4-O5 -59°; C3-S4-C7-C8 -89°; C9-C10-C11-C12 178°; O2 on C3 equatorial; S4 on C3 axial; F20 on C19 equatorial | 22.42

## CO[C@]1(S(=O)(=O)c2ccco2)CCN[C@@](F)(Cl)[C@H](SC)CC1

1: C1-O2-C3-S4 -78°; O2-C3-S4-O5 -158°; C3-S4-C7-C8 -103°; C15-C18-S19-C20 88° | 0.00
2: C1-O2-C3-S4 82°; O2-C3-S4-O5 166°; C3-S4-C7-C8 -107°; C15-C18-S19-C20 106° | 5.13
3: C1-O2-C3-S4 71°; O2-C3-S4-O5 -69°; C3-S4-C7-C8 -105°; C15-C18-S19-C20 88° | 5.24
4: C1-O2-C3-S4 64°; O2-C3-S4-O5 155°; C3-S4-C7-C8 -107°; C15-C18-S19-C20 87° | 16.00
5: C1-O2-C3-S4 -163°; O2-C3-S4-O5 68°; C3-S4-C7-C8 104°; C15-C18-S19-C20 -62° | 16.39

## CO[C@]1(S(=O)(=O)c2ccco2)CCN[C@@](F)(Cl)[C@@H](SC)CC1

1: C1-O2-C3-S4 67°; O2-C3-S4-O5 172°; C3-S4-C7-C8 -101°; C15-C18-S19-C20 -163° | 0.00
2: C1-O2-C3-S4 -70°; O2-C3-S4-O5 72°; C3-S4-C7-C8 108°; C15-C18-S19-C20 -79° | 0.21
3: C1-O2-C3-S4 -60°; O2-C3-S4-O5 -49°; C3-S4-C7-C8 -97°; C15-C18-S19-C20 -80° | 3.82
4: C1-O2-C3-S4 77°; O2-C3-S4-O5 -66°; C3-S4-C7-C8 -104°; C15-C18-S19-C20 -177° | 4.83
5: C1-O2-C3-S4 68°; O2-C3-S4-O5 46°; C3-S4-C7-C8 -109°; C15-C18-S19-C20 -100° | 5.10

## CO[C@]1(S(=O)(=O)c2nc(C(N)=O)no2)CCC[C@H]2CC[C@]21O

1: C1-O2-C3-S4 79°; O2-C3-S4-O5 -53°; C3-S4-C7-N8 -79°; N8-C9-C10-N11 0°; C9-C10-N11-H26 -177°; O2 on C3 axial; S4 on C3 equatorial; C19 on C18 axial; C20 on C21 axial; O22 on C21 equatorial | 0.00
2: C1-O2-C3-S4 -175°; O2-C3-S4-O5 -156°; C3-S4-C7-N8 -68°; N8-C9-C10-N11 -171°; C9-C10-N11-H26 -178°; hydrogen bond O22-H···O6 2.16 Å | 15.77
3: C1-O2-C3-S4 68°; O2-C3-S4-O5 -96°; C3-S4-C7-N8 -112°; N8-C9-C10-N11 0°; C9-C10-N11-H26 -180°; O2 on C3 axial; S4 on C3 equatorial; C19 on C18 axial; C20 on C21 axial; O22 on C21 equatorial; hydrogen bond O22-H···O2 2.07 Å | 18.31
4: C1-O2-C3-S4 67°; O2-C3-S4-O5 39°; C3-S4-C7-N8 -114°; N8-C9-C10-N11 -2°; C9-C10-N11-H26 1°; O2 on C3 axial; S4 on C3 equatorial; C19 on C18 axial; C20 on C21 axial; O22 on C21 equatorial; hydrogen bond O22-H···O2 2.07 Å | 18.35
5: C1-O2-C3-S4 -170°; O2-C3-S4-O5 -154°; C3-S4-C7-N8 -73°; N8-C9-C10-N11 -176°; C9-C10-N11-H26 0°; hydrogen bond O22-H···O6 2.05 Å | 20.42